**Electron affinities of radicals, calculated (isolated molecules, 298.15 K, ±0.5 kcal/mol)**

radical,anion,electron affinity (kcal/mol)
COC(=O)[CH]C[N+](C)(C)[O-],COC(=O)[CH-]C[N+](C)(C)[O-],55.4
[NH]CC(O)N=O,[NH-]CC(O)N=O,44.6